Vibrations of CC(=O)C[C@@H](O)[C@@H](O)C[C@H]1CO1, C8H14O4, calculated (isolated molecules, harmonic)

Vibrational wavenumbers, cm⁻¹: 39, 54, 72, 106, 114, 122, 157, 175, 240, 278, 329, 358, 362, 438, 466, 489, 496, 550, 614, 617, 657, 785, 825, 864, 867, 877, 949, 968, 986, 993, 1067, 1092, 1093, 1114, 1136, 1153, 1162, 1180, 1198, 1232, 1243, 1267, 1291, 1297, 1328, 1360, 1375, 1402, 1409, 1441, 1446, 1464, 1470, 1474, 1485, 1487, 1536, 1757, 2993, 3028, 3039, 3046, 3052, 3094, 3100, 3114, 3117, 3127, 3165, 3210, 3740, 3789
Zero-point energy: 5.977 eV
Entropy at 298.15 K (vibrations below 60 cm^-1 counted as 60): 476.6 J/(mol K)
Rotational constants (GHz): 1.147, 0.640, 0.482